Isomers (computed, gas phase, 298.15 K, ±0.3 kcal/mol):

C7H10N6O2:

{"isomer": "N#C[C@H]1C[C@H](OCn2ncnn2)OCN1", "relative_enthalpy_kcal_per_mol": 0.0}
{"isomer": "N#C[C@H]1C[C@@H](OCn2ncnn2)OCN1", "relative_enthalpy_kcal_per_mol": 0.2}

C13H16N4O:

{"isomer": "Cc1nn[nH]c1[C@H](O)[C@@H]1CCc2ccccc2N1", "relative_enthalpy_kcal_per_mol": 0.1}
{"isomer": "Cc1nn[nH]c1[C@H](O)[C@H]1CCc2ccccc2N1", "relative_enthalpy_kcal_per_mol": 0.0}

C13H19N5O3S:

{"isomer": "NS(=O)(=O)[C@H]1C[C@@H](/C=N/c2nncnc2O)C[C@H]2CCC[C@@H]21", "relative_enthalpy_kcal_per_mol": 0.0}
{"isomer": "NS(=O)(=O)[C@H]1C[C@H](/C=N\\c2nncnc2O)C[C@H]2CCC[C@H]21", "relative_enthalpy_kcal_per_mol": 5.1}
{"isomer": "NS(=O)(=O)[C@H]1C[C@H](/C=N\\c2nncnc2O)C[C@H]2CCC[C@@H]21", "relative_enthalpy_kcal_per_mol": 3.5}
{"isomer": "NS(=O)(=O)[C@H]1C[C@H](/C=N/c2nncnc2O)C[C@H]2CCC[C@H]21", "relative_enthalpy_kcal_per_mol": 2.3}

C11H14O:

{"isomer": "CC(=O)/C=C/C=C/C=C\\C1CC1", "relative_enthalpy_kcal_per_mol": 0.0}
{"isomer": "CC(=O)/C=C/C=C\\C=C/C1CC1", "relative_enthalpy_kcal_per_mol": 1.7}
{"isomer": "CC(=O)/C=C/C=C/C=C/C1CC1", "relative_enthalpy_kcal_per_mol": 0.1}
{"isomer": "CC(=O)/C=C/C=C\\C=C\\C1CC1", "relative_enthalpy_kcal_per_mol": 1.7}

C17H17N3O3:

{"isomer": "CC(=O)[C@]1(C#N)c2cnc3ncccc3c2C[C@@H](O)[C@H]1CCO", "relative_enthalpy_kcal_per_mol": 1.2}
{"isomer": "CC(=O)[C@]1(C#N)c2cnc3ncccc3c2C[C@@H](O)[C@@H]1CCO", "relative_enthalpy_kcal_per_mol": 1.1}
{"isomer": "CC(=O)[C@]1(C#N)c2cnc3ncccc3c2C[C@H](O)[C@H]1CCO", "relative_enthalpy_kcal_per_mol": 0.0}
{"isomer": "CC(=O)[C@]1(C#N)c2cnc3ncccc3c2C[C@H](O)[C@@H]1CCO", "relative_enthalpy_kcal_per_mol": 1.2}

C11H21NO3S:

{"isomer": "NS(=O)(=O)[C@H]1CC[C@H]1COC1CCCCC1", "relative_enthalpy_kcal_per_mol": 2.5}
{"isomer": "NS(=O)(=O)[C@H]1CC[C@@H]1COC1CCCCC1", "relative_enthalpy_kcal_per_mol": 0.0}

C6H11FS2:

{"isomer": "CS[C@H]1CC[C@H](F)SC1", "relative_enthalpy_kcal_per_mol": 2.6}
{"isomer": "CS[C@H]1CC[C@@H](F)SC1", "relative_enthalpy_kcal_per_mol": 0.0}

C6H12OSi:

{"isomer": "CCCC(=O)/C=C\\[SiH3]", "relative_enthalpy_kcal_per_mol": 0.0}
{"isomer": "CCCC(=O)/C=C/[SiH3]", "relative_enthalpy_kcal_per_mol": 1.1}